# Calculated bonds broken and formed (isolated molecules, 298.15 K, bond dissociation enthalpies in kJ/mol, ±2 kJ/mol)

CC1CCCC(S)N1 + hydrogen fluoride (F) → FC1CCCC(S)N1 + methane (C)
Broken: C-C in CC1CCCC(S)N1 352, F-H in hydrogen fluoride (F) 570
Formed: C-F in FC1CCCC(S)N1 479, C-H in methane (C) 438
ΔH = 922 - 917 = 5 kJ/mol

methoxycyclopropane (COC1CC1) + hydrogen ([H][H]) → cyclopropane (C1CC1) + methanol (CO)
Broken: C-O in methoxycyclopropane (COC1CC1) 394, H-H in hydrogen ([H][H]) 435
Formed: C-H in cyclopropane (C1CC1) 455, O-H in methanol (CO) 438
ΔH = 829 - 893 = -64 kJ/mol

CC(C)c1nnc(S)s1 + methane (C) → methanethiol (CS) + CC(C)c1nncs1
Broken: S-C in CC(C)c1nnc(S)s1 370, C-H in methane (C) 438
Formed: S-C in methanethiol (CS) 311, C-H in CC(C)c1nncs1 474
ΔH = 808 - 785 = 23 kJ/mol

SC1CCC(S)CC1 + ammonia (N) → NS + mercaptocyclohexane (SC1CCCCC1)
Broken: S-C in SC1CCC(S)CC1 313, N-H in ammonia (N) 449
Formed: S-N in NS 279, C-H in mercaptocyclohexane (SC1CCCCC1) 415
ΔH = 762 - 694 = 68 kJ/mol